# Calculated tautomers (isolated molecules, 298.15 K, ±0.4 to 0.8 kcal/mol)

tautomer A: tautomer B | ΔH (A to B) (kcal/mol) | ΔG (A to B) (kcal/mol)
- O=C(NC1CCCSC1)c1ccc2nonc2c1: OC(=NC1CCCSC1)c1ccc2nonc2c1 | 12.8 | 12.8
- CC(=S)OCC1CC1: C=C(S)OCC1CC1 | 15.1 | 15.2
- O=CCOC(=O)NC[N+](=O)[O-]: O=CCOC(O)=NC=[N+]([O-])O | 22.2 | 22.9
- O=CCOC(=O)NC[N+](=O)[O-]: O=CCOC(=O)NC=[N+]([O-])O | 14.0 | 13.8
- O=CCOC(=O)NC[N+](=O)[O-]: O=C(NC=[N+]([O-])O)OC=CO | 22.9 | 22.5
- O=CCOC(=O)NC[N+](=O)[O-]: O=C(NC[N+](=O)[O-])OC=CO | 7.5 | 7.9
- COC(O)C(=O)CC(C)C: COC(O)C(O)=CC(C)C | 10.9 | 10.6
- COC(O)C(=O)CC(C)C: COC(=O)C(O)CC(C)C | -13.5 | -13.5
- COC(O)C(=O)CC(C)C: COC(O)=C(O)CC(C)C | 12.8 | 12.7
- O=C(CC1CCC1)OO: OOC(O)=CC1CCC1 | 26.5 | 25.8
- N#CC1CCCC([N+](=O)[O-])O1: N#CC1CCCC(=[N+]([O-])O)O1 | 14.6 | 14.2
- CC(C)(C)COC(=S)CCCO: CC(C)(C)COC(S)=CCCO | 16.0 | 14.6